# Geometry, computed (isolated molecules, Å, at the energy minimum)

## C1CC[C@H]2[C@@H](C1)CNC[C@@H]1NCO[C@H]21, C11H20N2O

34
C1CC[C@H]2[C@@H](C1)CNC[C@@H]1NCO[C@H]21 C11H20N2O
H -1.939 0.156 1.172
H -1.003 1.911 -2.923
H -1.740 -1.048 2.410
H 2.486 0.136 -1.015
H -2.718 -1.975 -1.440
H -0.215 0.812 -4.093
H -2.398 0.434 -0.920
H 1.978 2.001 2.826
C -0.209 0.435 -0.922
H 0.658 -1.440 -0.473
H -0.219 1.542 1.837
H 2.712 -0.791 0.461
N -1.991 -1.803 0.512
C -1.596 -0.180 -1.332
C -1.436 -0.789 1.394
C -1.816 -1.627 -0.930
C 0.662 -0.441 -0.032
C 2.340 1.283 0.815
C 1.836 1.092 2.239
C 0.364 0.703 2.230
H 1.809 2.117 0.347
C 0.078 -0.543 1.387
H -0.390 1.406 -0.444
H 0.571 -1.396 1.870
H -1.689 -2.723 0.793
H 0.005 0.532 3.248
H 3.399 1.547 0.815
C -0.602 0.905 -3.083
H -0.980 -2.216 -1.326
O 0.452 0.663 -2.164
H 2.420 0.304 2.725
N -1.629 -0.067 -2.799
H -1.325 -0.953 -3.189
C 2.125 0.012 0.004

Rotational constants (GHz): 1.040, 0.630, 0.444

## C1CC[C@H]2[C@H](C1)COC[C@@H]2CO[C@H]1CCOC[C@H]2CCNC[C@H]2C1, C20H35NO3

59
C1CC[C@H]2[C@H](C1)COC[C@@H]2CO[C@H]1CCOC[C@H]2CCNC[C@H]2C1 C20H35NO3
H -4.079 0.064 -1.035
C -1.494 -0.510 -1.759
H -3.935 -3.906 -1.373
H 2.839 3.707 -1.493
C -0.359 -0.464 -0.754
H -5.498 -1.118 0.612
C 2.627 1.594 -1.203
C 3.484 3.230 1.082
H 1.170 3.174 -1.236
H -5.901 -1.609 -1.782
H 3.677 1.453 -0.944
N 2.262 0.218 3.907
H 3.626 1.536 4.870
C 2.611 1.529 4.439
C -2.194 -2.959 -3.231
H -3.690 -1.414 -3.090
H -2.086 -3.962 -2.815
H -3.167 -0.253 0.430
C 3.213 -0.199 2.887
H 0.027 -0.582 -3.294
H -2.128 -2.233 -0.636
C 2.200 3.025 -0.919
C -4.755 -1.671 0.036
H 1.911 1.783 5.234
C 1.737 0.603 1.004
H 1.522 2.660 2.975
H -4.837 -3.588 -2.847
H 2.861 3.534 3.706
O 2.226 3.386 0.451
H 4.484 2.113 2.556
H -0.753 -0.331 0.259
H -1.901 0.501 -1.851
H 2.553 1.436 -2.281
H 3.739 4.186 1.549
C 2.550 2.559 3.323
C 1.799 0.519 -0.521
H -4.335 -2.430 0.703
C -0.978 -0.960 -3.124
H 4.250 -0.188 3.261
H 1.258 -0.304 1.377
C -3.250 -2.182 -2.443
H 4.262 3.012 0.345
H 1.087 1.432 1.275
H 3.890 0.413 0.974
H -6.189 -3.048 -0.819
C -5.411 -2.361 -1.156
C 3.459 2.156 2.162
H -2.503 -3.058 -4.279
H 2.977 -1.220 2.584
H -1.621 -0.593 -3.932
C -4.371 -3.107 -1.983
O -0.901 -2.374 -3.168
C 3.115 0.734 1.679
O 0.503 0.601 -1.101
C -2.596 -1.463 -1.264
H 2.237 -0.463 4.654
H 0.186 -1.417 -0.784
C -3.644 -0.736 -0.426
H 2.235 -0.455 -0.793

Rotational constants (GHz): 0.429, 0.102, 0.093

## C1CC[C@H]2[C@H](C1)COC[C@@H]2CO[C@@H]1CCOC[C@@H]2CCNC[C@@H]2C1, C20H35NO3

59
C1CC[C@H]2[C@H](C1)COC[C@@H]2CO[C@@H]1CCOC[C@@H]2CCNC[C@@H]2C1 C20H35NO3
H -1.073 0.990 1.752
C -0.991 -0.649 -0.121
C 0.790 -2.497 -3.128
H 0.092 -0.478 -0.094
C -1.211 1.517 0.797
C -1.320 -1.447 -1.367
N 3.745 2.747 1.164
H -0.738 0.304 -2.497
C 0.027 3.296 3.132
C 3.460 4.122 1.589
H -2.312 3.192 0.060
H 3.948 2.175 1.973
O -0.895 4.005 2.319
C -0.295 -3.416 -2.562
C -0.787 -2.883 -1.218
C -2.309 2.557 0.948
H -2.709 -3.823 -1.272
C 1.321 2.033 1.285
H 0.788 -2.544 -4.224
O 0.657 -1.146 -2.709
H -2.162 -3.442 0.351
C 1.350 3.068 2.428
H 1.430 4.714 1.054
H -1.264 -1.207 0.784
H -2.077 -5.897 -0.075
H -1.153 -3.424 -3.245
H -0.424 -6.781 -1.732
C -1.304 -5.247 -0.487
C 2.613 2.187 0.446
H 1.322 1.035 1.739
C -0.829 -5.774 -1.837
H 0.081 -2.858 -0.546
H -2.901 4.222 2.167
H 1.105 -4.840 -1.794
H 0.544 -5.213 -3.416
H 4.085 4.337 2.456
H -0.468 -5.260 0.219
H -1.248 -1.052 -3.508
O -1.696 0.574 -0.155
H 3.773 4.801 0.793
C -1.830 -3.822 -0.618
H 0.208 3.888 4.036
H 2.891 1.225 0.014
H -2.408 -1.467 -1.480
H 1.888 5.150 2.683
H 1.771 -2.820 -2.777
H -1.684 -5.843 -2.517
H 2.013 2.666 3.205
H 0.410 1.568 -0.579
C 1.978 4.364 1.930
H -3.270 2.042 0.985
C -0.707 -0.779 -2.596
C -2.175 3.410 2.197
H -0.400 2.339 3.447
H -0.018 3.150 0.022
H -2.389 2.809 3.087
H 2.409 2.857 -0.395
C 0.131 2.113 0.327
C 0.220 -4.846 -2.439

Rotational constants (GHz): 0.424, 0.107, 0.095